# Geometry (computed, isolated molecules, Å, at the energy minimum)

## COC[P@@](C)[C@@]1(/C=N/O)OCC[C@@H](NS(=O)(=O)[C@H]2CCCO2)[C@@H]1Br, C13H24BrN2O6PS

Rotational constants (GHz): 0.248, 0.126, 0.101

48
COC[P@@](C)[C@@]1(/C=N/O)OCC[C@@H](NS(=O)(=O)[C@H]2CCCO2)[C@@H]1Br
C -0.9327 4.1263 2.8289
C -0.7529 3.5455 1.4330
C 0.6368 0.2726 -2.7602
H 1.3602 5.6216 1.8361
C -2.9124 -4.6288 -2.4904
O 1.1111 -1.0288 -2.4130
C 1.2574 1.3464 -1.8883
H -1.0984 0.8051 -0.5057
H 1.6687 -3.3132 -1.8641
H 2.2553 4.0968 1.9990
H -0.7773 -4.0309 -1.1889
S -0.7620 1.7426 1.4757
H -0.4551 0.2978 -2.7010
O -2.6261 -3.3966 -1.8639
H -0.3837 -2.8747 1.1606
H 2.5657 -4.7676 0.9522
N -0.3665 1.3387 -0.0480
H 1.1789 -0.6340 0.9483
O 0.2828 1.3220 2.3634
C -1.2347 -3.1985 -1.7377
H -1.4097 5.1015 2.7363
H 0.8468 3.3248 3.7488
O 2.3152 -4.5448 0.0528
O 0.4886 3.9863 0.9505
C 0.5105 4.2615 3.3138
C 0.8755 -1.4097 -1.0613
H 0.6309 5.0583 4.0436
Br 3.4037 -0.4016 -0.0937
H -1.5420 3.8100 0.7298
P -1.0226 -1.5988 -0.8383
H 1.6329 1.7301 0.1920
C 1.4382 -0.3821 -0.0756
C 1.0249 1.0605 -0.4093
H -3.9930 -4.7108 -2.5602
H -1.1576 -1.3194 1.5725
N 1.8061 -3.2465 0.1943
H -2.5206 -5.4665 -1.9062
H -2.1426 -2.6513 0.9745
H 0.8392 2.3219 -2.1352
O -2.1149 1.3246 1.6823
C 1.2675 4.5514 2.0247
C 1.5098 -2.7597 -0.9424
H 0.9213 0.4049 -3.8009
H 2.3307 1.3735 -2.0697
H -0.7539 -3.1237 -2.7210
H -1.5522 3.4985 3.4653
H -2.4795 -4.6670 -3.4943
C -1.1687 -2.1686 0.8910

## COC[P@@](C)[C@]1(/C=N/O)OCC[C@H](NS(=O)(=O)[C@@H]2CCCO2)[C@@H]1Br, C13H24BrN2O6PS

Rotational constants (GHz): 0.238, 0.138, 0.131

48
COC[P@@](C)[C@]1(/C=N/O)OCC[C@H](NS(=O)(=O)[C@@H]2CCCO2)[C@@H]1Br
H 0.5046 2.8148 1.2336
C 1.6625 -0.2482 -1.2339
H -0.4024 1.5161 -1.2216
C 1.1507 0.6219 -0.0725
C 3.2079 -2.3924 -2.2683
O 2.4851 0.4855 -2.1129
H -1.8908 0.3879 0.4791
N 0.3446 -0.9593 -3.1494
H 0.9490 -3.2516 -0.9274
H 0.8486 3.4391 -2.0309
H -3.3012 -0.6429 3.3391
H 1.0704 1.3828 -3.3226
C 0.4556 1.8626 -0.6364
H -3.8931 1.9904 1.9571
S -1.6598 2.7119 0.7544
H 2.3268 -2.5553 -2.8882
H -0.3326 -1.2375 -1.2329
N -0.0740 2.7336 0.4060
C -3.2292 0.4439 3.3322
H -0.7562 -2.6498 2.1942
H -0.8396 -1.6066 -4.4372
H 2.2271 3.0165 -1.0083
H 2.6728 2.1287 -3.2478
O -1.1346 0.6840 2.3520
C 1.5565 -2.8798 -0.0915
H -3.9357 0.8454 4.0548
O 0.7391 -2.2788 0.8908
H -1.2774 0.2484 4.3364
O -0.8511 -1.6203 -3.4774
C -0.1595 -3.2002 1.4717
C 1.8871 1.6663 -2.6562
H 2.1040 -3.7334 0.3275
Br 2.5884 1.1790 1.1294
H 3.9003 -1.7426 -2.7974
C -2.0378 1.0457 1.3368
H 0.4961 0.0405 0.5706
H -1.7422 1.9157 3.9071
H -0.8148 -3.6396 0.7134
C 1.3898 2.6102 -1.5754
O -2.3836 2.8693 -0.4681
C 0.4473 -0.8477 -1.8850
O -1.8347 3.6075 1.8544
H 3.7047 -3.3454 -2.0821
H -4.1103 0.3631 1.3170
P 2.8213 -1.6349 -0.6445
C -3.4614 0.9924 1.9187
C -1.7987 0.8669 3.6116
H 0.3803 -4.0035 1.9799

## CN1CCO[C@@H](N(C)C)C1, C7H16N2O

Rotational constants (GHz): 2.476, 0.884, 0.755

26
CN1CCO[C@@H](N(C)C)C1
H 1.9775 1.3672 -0.7262
H -0.5604 3.3917 0.9818
C 0.3041 -2.0048 1.6224
H -1.7494 -3.4510 0.8796
H -0.7376 -3.1899 -0.5546
C 0.2588 3.1166 0.3195
C -1.4344 -2.7128 0.1438
H -0.2523 0.3216 -2.5279
H 1.1183 -2.3931 1.0010
N -0.8455 -1.5757 0.8364
H -1.0414 1.0724 1.3202
H 0.6885 0.6647 1.2430
H 1.4610 -0.1531 -2.5855
H -0.0217 -2.7925 2.2997
H -1.5007 -0.3150 -0.6374
H 0.3770 3.8987 -0.4289
C -0.5855 -0.4931 -0.0601
H 1.1839 3.0623 0.9143
H 0.6840 -1.1852 2.2258
H 1.1330 2.2722 -2.0024
C -0.2275 0.8015 0.6480
O 0.4549 -0.8444 -0.9788
C 0.6573 0.1813 -1.9326
H -2.3129 -2.3851 -0.4098
N -0.0458 1.8602 -0.3362
C 1.0167 1.4853 -1.2553

## CO[C@@]1(S(=O)(=O)Nc2c[nH]cn2)CCNC[C@@H]1/C=N\OC(F)(F)F, C11H16F3N5O4S

Rotational constants (GHz): 0.352, 0.191, 0.149

40
CO[C@@]1(S(=O)(=O)Nc2c[nH]cn2)CCNC[C@@H]1/C=N\OC(F)(F)F
C -1.6980 0.4283 1.3427
H -2.1885 -0.3180 -3.3277
H 2.4402 -3.6623 1.2718
H -1.7526 2.4565 1.5511
C -2.7498 1.9782 -0.1669
N 3.3186 -1.8653 0.5236
C -1.6197 1.8258 -1.1916
H -2.4186 -0.3514 1.0988
C -0.4674 0.2482 0.4164
H 3.5293 -0.1234 -0.7394
O 1.4963 1.2911 -1.7629
H 0.7505 2.1518 0.4150
F 3.2984 -0.3079 3.1618
C -2.6805 -0.5662 -2.3908
F 1.7603 0.4248 4.4612
H -0.8752 2.6110 -1.0452
C 2.9784 -1.0116 -0.4995
S 0.4746 0.3979 -2.2129
C 0.6055 1.1864 0.8796
H -3.4732 0.1533 -2.1882
N 1.0764 -1.1177 -2.1228
N 1.4863 -2.7078 -0.3746
H -1.9925 1.9382 -2.2093
H 0.4272 -1.8147 -2.4619
N -2.3519 1.7169 1.2073
C 2.4034 -2.8605 0.5562
O 1.1841 -0.2918 2.4276
H -1.3839 0.2902 2.3751
O -1.7526 -0.6388 -1.3076
C 1.8447 -1.5611 -1.0287
N 1.3987 1.0081 1.8613
C 2.0122 -0.4385 3.4886
C -0.9312 0.4725 -1.0340
H -3.1156 -1.5589 -2.4525
H 4.0654 -1.7256 1.1792
O -0.0848 0.5216 -3.5213
F 1.8239 -1.6662 3.9468
H -0.1177 -0.7802 0.5081
H -3.1635 2.9836 -0.2285
H -3.5570 1.2837 -0.4059